Tautomeric equilibria, calculated (gas phase, 298.15 K, ±1.5 kJ/mol):

{"tautomer_a": "CN=c1cncc[nH]1", "tautomer_b": "CNc1cnccn1", "delta_h_a_to_b_kj_per_mol": -61, "delta_g_a_to_b_kj_per_mol": -62}